# Enthalpies of homolysis, calculated (isolated molecules, 298.15 K, some bonds left out, ±2 kJ/mol)

## COC(=O)C1CCCC(Br)C1

bond: radicals formed; enthalpy of homolysis (kJ/mol)
- C-Br: COC(=O)C1C[CH]CCC1 + [Br]; 301
- C-O: [CH3] + [O]C(=O)C1CCCC(Br)C1; 368
- C-H: COC(=O)[C]1CCCC(Br)C1 + [H]; 383
- C-C: CO[C]=O + BrC1C[CH]CCC1; 387
- C-H: COC(=O)C1[CH]C(Br)CCC1 + [H]; 406
- C-H: COC(=O)C1CCC[C](Br)C1 + [H]; 410
- C-H: [CH2]OC(=O)C1CCCC(Br)C1 + [H]; 416
- C-H: COC(=O)C1C[CH]CC(Br)C1 + [H]; 416
- C-H: COC(=O)C1[CH]CCC(Br)C1 + [H]; 418
- C-O: C[O] + O=[C]C1CCCC(Br)C1; 421

## COC(=O)C1CCCC(C#N)C1

- C-O: [CH3] + N#CC1CCCC(C([O])=O)C1; 370
- C-H: COC(=O)C1CCC[C](C#N)C1 + [H]; 380
- C-H: COC(=O)[C]1CCCC(C#N)C1 + [H]; 385
- C-C: CO[C]=O + N#CC1C[CH]CCC1; 388
- C-H: [CH2]OC(=O)C1CCCC(C#N)C1 + [H]; 416
- C-H: COC(=O)C1C[CH]CC(C#N)C1 + [H]; 417
- C-H: COC(=O)C1[CH]CCC(C#N)C1 + [H]; 418
- C-O: C[O] + N#CC1CCCC([C]=O)C1; 421
- C-H: COC(=O)C1CC[CH]C(C#N)C1 + [H]; 421
- C-H: COC(=O)C1[CH]C(C#N)CCC1 + [H]; 424
- C-C: COC(=O)C1C[CH]CCC1 + [C]#N; 504

## COC(=O)C1CCCC(C(=O)OO)C1

- O-O: COC(=O)C1CCCC(C([O])=O)C1 + [OH]; 192
- C-O: COC(=O)C1CCCC([C]=O)C1 + [O]O; 347
- C-O: [CH3] + [O]C(=O)C1CCCC(C(=O)OO)C1; 367
- C-H: COC(=O)[C]1CCCC(C(=O)OO)C1 + [H]; 382
- C-H: COC(=O)C1CCC[C](C(=O)OO)C1 + [H]; 383
- C-C: CO[C]=O + O=C(OO)C1C[CH]CCC1; 387
- O-H: COC(=O)C1CCCC(C(=O)O[O])C1 + [H]; 407
- C-H: COC(=O)C1C[CH]CC(C(=O)OO)C1 + [H]; 416
- C-H: [CH2]OC(=O)C1CCCC(C(=O)OO)C1 + [H]; 417
- C-H: COC(=O)C1[CH]CCC(C(=O)OO)C1 + [H]; 417
- C-H: COC(=O)C1CC[CH]C(C(=O)OO)C1 + [H]; 419
- C-O: C[O] + O=[C]C1CCCC(C(=O)OO)C1; 420
- C-H: COC(=O)C1[CH]C(C(=O)OO)CCC1 + [H]; 422

## COC(=O)C1CCCC(C(C)(C)C)C1

- C-C: COC(=O)C1C[CH]CCC1 + C[C](C)C; 349
- C-C: COC(=O)C1CCCC([C](C)C)C1 + [CH3]; 358
- C-O: [CH3] + CC(C)(C)C1CCCC(C([O])=O)C1; 363
- C-H: COC(=O)[C]1CCCC(C(C)(C)C)C1 + [H]; 380
- C-C: CO[C]=O + CC(C)(C)C1C[CH]CCC1; 389
- C-H: COC(=O)C1CCC[C](C(C)(C)C)C1 + [H]; 408
- C-H: COC(=O)C1CC[CH]C(C(C)(C)C)C1 + [H]; 413
- C-H: COC(=O)C1C[CH]CC(C(C)(C)C)C1 + [H]; 414
- C-H: [CH2]OC(=O)C1CCCC(C(C)(C)C)C1 + [H]; 415
- C-H: COC(=O)C1[CH]C(C(C)(C)C)CCC1 + [H]; 416
- C-H: COC(=O)C1[CH]CCC(C(C)(C)C)C1 + [H]; 418
- C-O: C[O] + CC(C)(C)C1CCCC([C]=O)C1; 418
- C-H: [CH2]C(C)(C)C1CCCC(C(=O)OC)C1 + [H]; 425

## COC(=O)C1CCCC(C)C1

- C-O: [CH3] + CC1CCCC(C([O])=O)C1; 364
- C-C: COC(=O)C1C[CH]CCC1 + [CH3]; 374
- C-H: COC(=O)[C]1CCCC(C)C1 + [H]; 380
- C-C: CO[C]=O + CC1C[CH]CCC1; 389
- C-H: COC(=O)C1CCC[C](C)C1 + [H]; 407
- C-H: COC(=O)C1C[CH]CC(C)C1 + [H]; 414
- C-H: [CH2]OC(=O)C1CCCC(C)C1 + [H]; 415
- C-H: COC(=O)C1CC[CH]C(C)C1 + [H]; 416
- C-H: COC(=O)C1[CH]CCC(C)C1 + [H]; 417
- C-H: COC(=O)C1[CH]C(C)CCC1 + [H]; 418
- C-O: C[O] + CC1CCCC([C]=O)C1; 418
- C-H: [CH2]C1CCCC(C(=O)OC)C1 + [H]; 427

## COC(=O)C1CCCC(Cc2ccccc2)C1

- C-C: COC(=O)C1C[CH]CCC1 + [CH2]c1ccccc1; 325
- C-O: [CH3] + [O]C(=O)C1CCCC(Cc2ccccc2)C1; 364
- C-H: COC(=O)C1CCCC([CH]c2ccccc2)C1 + [H]; 369
- C-H: COC(=O)[C]1CCCC(Cc2ccccc2)C1 + [H]; 380
- C-C: CO[C]=O + [CH]1CCCC(Cc2ccccc2)C1; 389
- C-H: COC(=O)C1CCC[C](Cc2ccccc2)C1 + [H]; 409
- C-H: COC(=O)C1C[CH]CC(Cc2ccccc2)C1 + [H]; 414
- C-H: [CH2]OC(=O)C1CCCC(Cc2ccccc2)C1 + [H]; 415
- C-H: COC(=O)C1CC[CH]C(Cc2ccccc2)C1 + [H]; 416
- C-H: COC(=O)C1[CH]CCC(Cc2ccccc2)C1 + [H]; 418
- C-O: C[O] + O=[C]C1CCCC(Cc2ccccc2)C1; 419
- C-H: COC(=O)C1[CH]C(Cc2ccccc2)CCC1 + [H]; 419
- C-C: [CH2]C1CCCC(C(=O)OC)C1 + [c]1ccccc1; 434
- C-H: COC(=O)C1CCCC(Cc2[c]cccc2)C1 + [H]; 470
- C-H: COC(=O)C1CCCC(Cc2c[c]ccc2)C1 + [H]; 471
- C-H: COC(=O)C1CCCC(Cc2cc[c]cc2)C1 + [H]; 472